## Conformers (calculated, isolated molecules, atoms numbered as in the SMILES, hydrogens last, machine-learned potential, ±0.1 kcal/mol)

### CC(=O)NCC(=O)CCc1ccccc1

conformer: shape | ΔE (kcal/mol)
1: C1-C2-N4-C5 -179°; C2-N4-C5-C6 103°; N4-C5-C6-O7 137°; C5-C6-C8-C9 119°; C6-C8-C9-C10 -63° | 0.00
2: C1-C2-N4-C5 -178°; C2-N4-C5-C6 -178°; N4-C5-C6-O7 1°; C5-C6-C8-C9 110°; C6-C8-C9-C10 -60° | 0.01
3: C1-C2-N4-C5 -178°; C2-N4-C5-C6 172°; N4-C5-C6-O7 2°; C5-C6-C8-C9 -129°; C6-C8-C9-C10 65° | 0.20
4: C1-C2-N4-C5 180°; C2-N4-C5-C6 179°; N4-C5-C6-O7 0°; C5-C6-C8-C9 -180°; C6-C8-C9-C10 180° | 0.80
5: C1-C2-N4-C5 179°; C2-N4-C5-C6 -173°; N4-C5-C6-O7 -3°; C5-C6-C8-C9 -98°; C6-C8-C9-C10 -180° | 1.43

### NC[C@@H](CCBr)Cc1ccccc1

1: H14-N1-C2-C3 -166°; N1-C2-C3-C4 -64°; C2-C3-C4-C5 -175°; C3-C4-C5-Br6 58°; C2-C3-C7-C8 60° | 0.00
2: H14-N1-C2-C3 175°; N1-C2-C3-C4 177°; C2-C3-C4-C5 -169°; C3-C4-C5-Br6 177°; C2-C3-C7-C8 -62° | 0.47
3: H14-N1-C2-C3 76°; N1-C2-C3-C4 -63°; C2-C3-C4-C5 -166°; C3-C4-C5-Br6 177°; C2-C3-C7-C8 61° | 0.66
4: H14-N1-C2-C3 -62°; N1-C2-C3-C4 -64°; C2-C3-C4-C5 -176°; C3-C4-C5-Br6 58°; C2-C3-C7-C8 60° | 1.02
5: H14-N1-C2-C3 62°; N1-C2-C3-C4 -59°; C2-C3-C4-C5 -55°; C3-C4-C5-Br6 -61°; C2-C3-C7-C8 170° | 1.23

### O=C(/C=C/C(F)F)Cc1cccs1

1: O1-C2-C3-C4 6°; C3-C4-C5-F6 -124°; O1-C2-C8-C9 124°; C2-C8-C9-C10 112° | 0.00
2: O1-C2-C3-C4 3°; C3-C4-C5-F6 122°; O1-C2-C8-C9 122°; C2-C8-C9-C10 -60° | 0.05
3: O1-C2-C3-C4 -5°; C3-C4-C5-F6 122°; O1-C2-C8-C9 124°; C2-C8-C9-C10 112° | 0.18
4: O1-C2-C3-C4 -179°; C3-C4-C5-F6 122°; O1-C2-C8-C9 -109°; C2-C8-C9-C10 -127° | 0.23
5: O1-C2-C3-C4 -179°; C3-C4-C5-F6 126°; O1-C2-C8-C9 103°; C2-C8-C9-C10 -46° | 0.44

### CC(C)c1cc2ccc(S)cc2o1

1: C1-C2-C4-C5 119°; C8-C9-S10-H24 167° | 0.00
2: C1-C2-C4-C5 118°; C8-C9-S10-H24 173° | 0.28
3: C1-C2-C4-C5 118°; C8-C9-S10-H24 43° | 0.33
4: C1-C2-C4-C5 62°; C8-C9-S10-H24 43° | 1.74

### CC(=O)O/C=C/C=C/[SiH3]

1: C1-C2-O4-C5 -180°; C2-O4-C5-C6 180°; C5-C6-C7-C8 -180° | 0.00
2: C1-C2-O4-C5 180°; C2-O4-C5-C6 -179°; C5-C6-C7-C8 30° | 3.11
3: C1-C2-O4-C5 180°; C2-O4-C5-C6 -1°; C5-C6-C7-C8 180° | 3.27
4: C1-C2-O4-C5 178°; C2-O4-C5-C6 3°; C5-C6-C7-C8 36° | 6.38
5: C1-C2-O4-C5 4°; C2-O4-C5-C6 -165°; C5-C6-C7-C8 180° | 6.73

### CC(=O)O/C=C/C=C\[SiH3]

1: C1-C2-O4-C5 180°; C2-O4-C5-C6 -180°; C5-C6-C7-C8 -179° | 0.00
2: C1-C2-O4-C5 -179°; C2-O4-C5-C6 -176°; C5-C6-C7-C8 39° | 2.82
3: C1-C2-O4-C5 -179°; C2-O4-C5-C6 9°; C5-C6-C7-C8 -180° | 3.32
4: C1-C2-O4-C5 178°; C2-O4-C5-C6 5°; C5-C6-C7-C8 43° | 6.02
5: C1-C2-O4-C5 -2°; C2-O4-C5-C6 172°; C5-C6-C7-C8 180° | 6.65